**Electron affinities of radicals, computed (isolated molecules, 298.15 K, machine-learned potential, ±0.02 eV)**

radical,anion,electron affinity (eV)
[O]NC(=O)CCCO,O=C(CCCO)N[O-],2.068
O=C([CH]CCO)NO,O=C([CH-]CCO)NO,2.300
O=C(CCCO)[N]O,O=C(CCCO)[N-]O,2.897